**Geometry (computed, isolated molecules, Å, at the energy minimum)**

**C[Si](C)(C)n1cc([C@@](O)(NN)c2cnc[nH]2)cn1, C10H18N6OSi**

36
C[Si](C)(C)n1cc([C@@](O)(NN)c2cnc[nH]2)cn1 C10H18N6OSi
H 3.08 -0.33 -2.82
N 1.14 -1.03 -0.42
N -1.90 0.53 2.39
H 1.83 -4.08 -0.00
N -2.37 3.29 1.45
H 1.33 -3.35 -3.48
H -1.86 -0.49 2.42
C -0.17 -0.65 -0.42
H 1.21 0.92 2.08
N -3.20 0.98 2.80
C 0.83 -2.68 -2.77
H 0.44 -1.84 -3.34
H 4.07 -0.74 -1.42
H 3.25 -4.23 -1.05
N 1.82 -0.43 0.60
H 3.29 -3.16 0.36
H -3.09 3.00 2.09
H -2.82 1.06 -0.53
Si 2.05 -2.12 -1.48
C -0.35 0.23 0.62
C 2.66 -3.53 -0.45
H 4.08 -1.79 -2.84
H -2.50 5.42 1.38
C -1.99 4.53 1.06
H -3.23 0.89 3.81
O -2.70 0.43 0.19
H -0.87 -1.02 -1.15
C -0.63 3.17 0.14
C 0.92 0.33 1.22
C 3.45 -1.15 -2.21
N -0.94 4.50 0.26
H -3.92 0.40 2.39
C -1.62 0.91 1.02
H -0.00 -3.23 -2.34
C -1.49 2.40 0.87
H 0.21 2.84 -0.45

Rotational constants (GHz): 0.786, 0.194, 0.178

**N#CC/C=C/C=N/O, C5H6N2O**

14
N#CC/C=C/C=N/O C5H6N2O
O -0.06 -0.56 3.73
H -0.68 1.72 -0.35
C -0.26 0.78 -0.70
N 0.90 -1.64 -2.93
C 0.45 -0.62 -2.61
C -0.13 0.02 1.61
H 0.47 -1.12 -0.13
C 0.06 -0.17 0.19
H 0.22 -1.33 4.22
H 0.54 1.46 -2.56
C -0.10 0.66 -2.19
H -0.54 0.95 1.99
N 0.20 -0.93 2.41
H -1.07 0.79 -2.68

Rotational constants (GHz): 6.006, 0.789, 0.700

**N#CC/C=C\C=N\O, C5H6N2O**

14
N#CC/C=C\C=N\O C5H6N2O
H -2.11 -0.10 1.60
H -0.27 -0.01 -1.48
H 1.65 1.26 0.64
C 0.77 0.69 0.36
N -1.07 -3.01 2.14
C 0.56 0.55 -1.07
O 1.05 0.88 -3.19
H 0.27 0.35 2.35
H -1.53 -0.70 0.06
C -0.01 0.19 1.32
C -1.27 -0.60 1.11
N 1.40 1.12 -1.86
C -1.17 -1.95 1.68
H 1.74 1.33 -3.67

Rotational constants (GHz): 5.561, 0.780, 0.725

**C[C@@](CO)(O/C=N\OCCO)Oc1cnc(S(C)(=O)=O)o1, C10H16N2O8S**

37
C[C@@](CO)(O/C=N\OCCO)Oc1cnc(S(C)(=O)=O)o1 C10H16N2O8S
H -0.17 1.80 -1.69
O -3.49 4.20 0.66
O -4.72 2.56 2.05
H -6.29 2.28 -0.25
C 1.52 -1.53 0.73
C -2.72 0.25 -1.38
H 0.74 0.85 1.83
H 5.42 -2.36 1.21
H 5.94 -4.03 1.00
C 0.80 1.34 0.86
O 1.48 -0.67 -0.31
H -5.39 3.43 -1.28
H 0.08 2.15 0.85
H 0.92 -0.63 -2.57
N -3.76 1.15 -1.16
S -4.31 3.03 0.77
H 0.78 -1.46 1.50
H 3.54 -3.42 2.28
C -1.85 0.34 -0.36
H 3.68 -4.46 -0.12
O 4.42 -3.82 2.30
H 4.82 -3.43 -1.02
O 3.27 -2.44 -0.27
C -5.72 3.20 -0.27
O -2.30 1.29 0.52
C 0.52 0.36 -0.25
O 0.30 0.09 -2.65
O -0.74 -0.31 -0.03
C 5.07 -3.39 1.12
N 2.39 -2.45 0.82
H -2.67 -0.38 -2.25
H 1.80 1.76 0.74
C 0.58 1.01 -1.63
C -3.45 1.72 -0.05
H -6.28 4.02 0.16
H 1.57 1.46 -1.73
C 4.21 -3.51 -0.12

Rotational constants (GHz): 0.789, 0.098, 0.094

**CC(C)(C)c1ncncc1OC(F)(F)F, C9H11F3N2O**

26
CC(C)(C)c1ncncc1OC(F)(F)F C9H11F3N2O
C 1.25 -0.85 1.25
H -0.07 2.36 1.23
H 2.11 2.23 -0.04
H 0.71 1.51 2.56
H 1.87 -0.72 2.14
C 0.03 0.75 -2.90
C -1.09 -0.23 -0.74
H 0.51 1.15 -3.79
O -1.70 -0.71 0.42
C 2.27 1.24 0.39
F -3.36 -2.06 -0.22
H -0.81 0.90 1.90
H 0.35 -1.38 1.55
N -1.17 0.21 -3.07
N 0.71 0.86 -1.77
F -1.36 -2.83 -0.16
C 0.17 0.38 -0.65
C 0.95 0.53 0.65
H -2.71 -0.72 -2.06
C -1.73 -0.28 -1.97
H 2.80 1.35 1.33
C -2.19 -1.97 0.41
H 2.89 0.68 -0.30
C 0.13 1.37 1.64
H 1.80 -1.47 0.54
F -2.37 -2.32 1.67

Rotational constants (GHz): 0.846, 0.528, 0.375